**Conformers, computed (gas phase, atoms numbered as in the SMILES, hydrogens last, machine-learned potential, ±0.1 kcal/mol)**

CC(C)(C)/C(=C/C(F)F)C1CC1:

conformer: shape | energy above the lowest (kcal/mol)
1: C1-C2-C5-C6 3°; C5-C6-C7-F8 140°; C2-C5-C10-C11 -74° | 0.00
2: C1-C2-C5-C6 -5°; C5-C6-C7-F8 -178°; C2-C5-C10-C11 137° | 2.00
3: C1-C2-C5-C6 -5°; C5-C6-C7-F8 -35°; C2-C5-C10-C11 146° | 3.54

Nc1cc(C=O)oc1C(=O)O:

1: H12-N1-C2-C3 29°; C3-C4-C5-O6 -1°; O7-C8-C9-O10 -178°; C8-C9-O11-H16 -180°; hydrogen bond N1-H···O10 2.21 Å | 0.00
2: H12-N1-C2-C3 168°; C3-C4-C5-O6 179°; O7-C8-C9-O10 -178°; C8-C9-O11-H16 -180°; hydrogen bond N1-H···O10 2.20 Å | 1.49
3: H12-N1-C2-C3 -29°; C3-C4-C5-O6 1°; O7-C8-C9-O10 -1°; C8-C9-O11-H16 180° | 1.89
4: H12-N1-C2-C3 -169°; C3-C4-C5-O6 1°; O7-C8-C9-O10 178°; C8-C9-O11-H16 0°; hydrogen bond N1-H···O10 2.24 Å | 2.24
5: H12-N1-C2-C3 166°; C3-C4-C5-O6 180°; O7-C8-C9-O10 1°; C8-C9-O11-H16 -180° | 3.76

C[C@](O)(C#N)Cc1ccc([N+](=O)[O-])cc1:

1: C1-C2-O3-H19 180°; C1-C2-C6-C7 -176°; C2-C6-C7-C8 -89°; C9-C10-N11-O12 177° | 0.00
2: C1-C2-O3-H19 -57°; C1-C2-C6-C7 57°; C2-C6-C7-C8 -97°; C9-C10-N11-O12 -178° | 1.10
3: C1-C2-O3-H19 -62°; C1-C2-C6-C7 177°; C2-C6-C7-C8 -94°; C9-C10-N11-O12 179° | 1.13
4: C1-C2-O3-H19 -53°; C1-C2-C6-C7 -55°; C2-C6-C7-C8 -77°; C9-C10-N11-O12 1° | 1.35
5: C1-C2-O3-H19 -167°; C1-C2-C6-C7 -53°; C2-C6-C7-C8 -77°; C9-C10-N11-O12 1° | 2.11

CN(c1nncc2c1CCNC2)[C@]12CC[C@@H]1CNCN2C(=O)O:

1: C1-N2-C3-N4 -106°; C1-N2-C13-C14 47°; C19-N20-C21-O22 167°; N20-C21-O23-H45 -178° | 0.00
2: C1-N2-C3-N4 128°; C1-N2-C13-C14 -76°; C19-N20-C21-O22 -8°; N20-C21-O23-H45 180° | 0.03
3: C1-N2-C3-N4 82°; C1-N2-C13-C14 -33°; C19-N20-C21-O22 -175°; N20-C21-O23-H45 179° | 0.13
4: C1-N2-C3-N4 -58°; C1-N2-C13-C14 -67°; C19-N20-C21-O22 175°; N20-C21-O23-H45 -179° | 0.74
5: C1-N2-C3-N4 -95°; C1-N2-C13-C14 -84°; C19-N20-C21-O22 -177°; N20-C21-O23-H45 179° | 1.01

CC(C)[C@H](C#N)[C@](Cl)(c1ncno1)c1nnc(OC(F)(F)F)o1:

1: C1-C2-C4-C5 59°; C2-C4-C7-Cl8 80°; C4-C7-C9-N10 -83°; C4-C7-C14-N15 4°; N16-C17-O18-C19 -2° | 0.00
2: C1-C2-C4-C5 -70°; C2-C4-C7-Cl8 -61°; C4-C7-C9-N10 30°; C4-C7-C14-N15 -117°; N16-C17-O18-C19 0° | 0.28
3: C1-C2-C4-C5 -57°; C2-C4-C7-Cl8 161°; C4-C7-C9-N10 -109°; C4-C7-C14-N15 -17°; N16-C17-O18-C19 -1° | 1.08
4: C1-C2-C4-C5 -73°; C2-C4-C7-Cl8 -63°; C4-C7-C9-N10 -138°; C4-C7-C14-N15 -116°; N16-C17-O18-C19 145° | 1.11
5: C1-C2-C4-C5 -64°; C2-C4-C7-Cl8 -179°; C4-C7-C9-N10 -28°; C4-C7-C14-N15 130°; N16-C17-O18-C19 -2° | 1.39

C#C[C@H]1C(=O)NC(=O)[C@H]1C=C:

1: C7-C9-C10-C11 -118° | 0.00
2: C7-C9-C10-C11 -8° | 1.04